Isomers, computed (isolated molecules, 298.15 K, ±0.3 kcal/mol)

**C16H24N4O2**

| isomer | ΔH relative to the lowest isomer listed (kcal/mol) |
| --- | --- |
| CO[C@]1(Cc2ccncn2)[C@H](/C=N/O)CC[C@@H]2CCNC[C@H]21 | 0.0 |
| CO[C@]1(Cc2ccncn2)[C@@H](/C=N/O)CC[C@H]2CCNC[C@@H]21 | 0.2 |
| CO[C@]1(Cc2ccncn2)[C@H]2CNCC[C@H]2CC[C@H]1/C=N\O | 1.7 |
| CO[C@]1(Cc2ccncn2)[C@H](/C=N\O)CC[C@H]2CCNC[C@H]21 | 7.1 |

**C3H8BNO2**

| isomer | ΔH relative to the lowest isomer listed (kcal/mol) |
| --- | --- |
| OB(O)N1CCC1 | 0.0 |
| C/N=C/CB(O)O | 0.7 |
| N/C=C\CB(O)O | 2.1 |
| C/C=N/CB(O)O | 3.8 |
| C/N=C(\C)B(O)O | 4.5 |
| CC/N=C/B(O)O | 6.0 |

**C11H13NO2S**

| isomer | ΔH relative to the lowest isomer listed (kcal/mol) |
| --- | --- |
| CS/C=N/OC(=O)Cc1ccc(C)cc1 | 0.0 |
| CS/C=N\OC(=O)Cc1ccc(C)cc1 | 0.4 |

**C13H23N5**

| isomer | ΔH relative to the lowest isomer listed (kcal/mol) |
| --- | --- |
| CN(C1CCCCC1)[C@H]1C[C@@H]1NCc1c[nH]nn1 | 0.0 |
| CN(C1CCCCC1)[C@H]1C[C@H]1NCc1c[nH]nn1 | 1.8 |